Conformers of Cc1ccc(/C=C\OCCC(=O)O)cc1 (computed, isolated molecules, atoms numbered as in the SMILES, hydrogens last, ±0.1 kcal/mol)

conformer  shape                                                                                            ΔE (kcal/mol)
1          C4-C5-C6-C7 178°; C6-C7-O8-C9 -173°; C7-O8-C9-C10 -171°; O8-C9-C10-C11 69°; C9-C10-C11-O12 34°   0.00
2          C4-C5-C6-C7 -177°; C6-C7-O8-C9 179°; C7-O8-C9-C10 -172°; O8-C9-C10-C11 67°; C9-C10-C11-O12 39°   0.05
3          C4-C5-C6-C7 176°; C6-C7-O8-C9 -173°; C7-O8-C9-C10 -176°; O8-C9-C10-C11 -179°; C9-C10-C11-O12 1°  0.08
4          C4-C5-C6-C7 169°; C6-C7-O8-C9 -142°; C7-O8-C9-C10 72°; O8-C9-C10-C11 55°; C9-C10-C11-O12 53°     0.18
5          C4-C5-C6-C7 -175°; C6-C7-O8-C9 162°; C7-O8-C9-C10 -78°; O8-C9-C10-C11 -177°; C9-C10-C11-O12 0°   0.34